Isomers, calculated (gas phase, 298.15 K):

C13H10N4O (±0.8 kcal/mol)

isomer	relative enthalpy (kcal/mol)
O=C(Nc1ccccn1)c1ccc2[nH]cnc2c1	0.0
O=C(Nc1ccccc1)c1nccc2cn[nH]c12	13.4

C11H12N4O4S (±0.9 kcal/mol)

isomer	relative enthalpy (kcal/mol)
COC(=O)c1c[nH]c(CSc2nn[nH]c2C(=O)OC)c1	0.0
N#C[C@@]1(C(=O)Oc2cnccn2)CC[C@](O)(NO)CS1	31.9
C#CNS(=O)(=O)c1nc2c(OC(C)(C)C)cnnc2o1	85.1
C=C[C@@H]1[C@@](C#CO)(C#CN(C)O)[C@@]1(NC#N)S(N)(=O)=O	169.8

C8H9F3O4 (±0.2 kcal/mol)

isomer	relative enthalpy (kcal/mol)
O[C@H](COC(F)(F)F)[C@@H](O)c1ccco1	0.0
O[C@@H](COC(F)(F)F)[C@@H](O)c1ccco1	0.9

C9H13FO (±0.2 kcal/mol)

isomer	relative enthalpy (kcal/mol)
O=C1[C@@H](F)CC[C@@H]1C1CCC1	0.0
O=C1[C@H](C2CCC2)CC[C@@H]1F	0.2

C9H12OSi (±0.5 kcal/mol)

isomer	relative enthalpy (kcal/mol)
C=CC[SiH2]Oc1ccccc1	0.0
Cc1ccc([SiH2]CC=O)cc1	11.0
CC(=O)[C@@H]([SiH3])c1ccccc1	13.7
OC/C=C/c1cccc([SiH3])c1	30.9
COc1cccc(/C=C/[SiH3])c1	35.5
CO/C=C/c1cccc([SiH3])c1	37.2
C#CC[Si](C)(C)c1ccco1	40.1
[SiH3][C@@H](c1ccccc1)[C@@H]1CO1	43.6

C8H10O6 (±0.2 kcal/mol)

isomer	relative enthalpy (kcal/mol)
O=C(O)CC(=O)/C=C/[C@@H](O)CC(=O)O	0.0
O=C(O)CC(=O)/C=C\[C@@H](O)CC(=O)O	1.9

C4H6FNOS (±0.18 kcal/mol)

isomer	relative enthalpy (kcal/mol)
CC(=O)[C@@H]1S[C@@]1(N)F	0.0
CC(=O)[C@@H]1S[C@]1(N)F	1.0

C12H17ClN2O (±0.3 kcal/mol)

isomer	relative enthalpy (kcal/mol)
Clc1c[nH]cc1C[C@@H]1NC[C@H]2OCCC[C@@H]12	0.0
Clc1c[nH]cc1C[C@@H]1NC[C@@H]2OCCC[C@@H]12	4.3
Clc1c[nH]cc1C[C@@H]1NC[C@@H]2OCCC[C@H]12	5.0
Clc1c[nH]cc1C[C@@H]1NC[C@H]2OCCC[C@H]12	5.1